Isomers (computed, gas phase, 298.15 K, ±0.2 kcal/mol)

**C7H11Br**

isomer: relative enthalpy (kcal/mol)
C[C@@H]1C=CCC[C@H]1Br: 0.0
C[C@@H]1C=CCC[C@@H]1Br: 0.9

**C12H13NO**

COC/C=C/c1cccc(CC#N)c1: 0.0
COC/C=C\c1cccc(CC#N)c1: 1.6

**C3H4BrNO2**

O=C/C(CBr)=N/O: 0.0
O=C/C(CBr)=N\O: 3.4

**C3H4N2O2**

CC(=[N+]=[N-])C(=O)O: 0.0
N#C/C(CO)=N\O: 32.3
CC(=O)NC#[N+][O-]: 40.7